Conformers, calculated (isolated molecules, atoms numbered as in the SMILES, hydrogens last, ±0.4 kJ/mol)

C#C[C@](C)(OC)N(C)c1c(/C=N\O)n[nH]c1N:

conformer	shape	energy above the lowest (kJ/mol)
1	C2-C3-O5-C6 60°; C2-C3-N7-C8 -175°; C3-N7-C9-C10 -110°; C9-C10-C11-N12 179°; C11-N12-O13-H29 0°; hydrogen bond O13-H···N14 1.80 Å; hydrogen bond N17-H···O5 2.04 Å	0.00
2	C2-C3-O5-C6 61°; C2-C3-N7-C8 63°; C3-N7-C9-C10 -71°; C9-C10-C11-N12 -180°; C11-N12-O13-H29 0°; hydrogen bond O13-H···N14 1.78 Å	3.20
3	C2-C3-O5-C6 61°; C2-C3-N7-C8 -179°; C3-N7-C9-C10 -108°; C9-C10-C11-N12 -8°; C11-N12-O13-H29 5°; hydrogen bond N17-H···O5 2.04 Å	5.24
4	C2-C3-O5-C6 57°; C2-C3-N7-C8 -172°; C3-N7-C9-C10 80°; C9-C10-C11-N12 175°; C11-N12-O13-H29 1°; hydrogen bond O13-H···N14 1.78 Å	6.20

C#C[C@](C)(Sc1cnnc2scnc12)c1ccncc1:

conformer	shape	energy above the lowest (kJ/mol)
1	C2-C3-S5-C6 -61°; C3-S5-C6-C7 91°; C2-C3-C15-C16 -166°	0.00
2	C2-C3-S5-C6 -66°; C3-S5-C6-C7 5°; C2-C3-C15-C16 -19°	2.78
3	C2-C3-S5-C6 -57°; C3-S5-C6-C7 -80°; C2-C3-C15-C16 5°	8.59

C#C[C@](C)(n1nnc(NC)n1)[C@@](Br)(OCC)c1nc(F)cs1:

conformer	shape	energy above the lowest (kJ/mol)
1	C2-C3-N5-N6 -36°; N7-C8-N9-C10 164°; C2-C3-C12-Br13 -70°; C3-C12-O14-C15 -166°; C12-O14-C15-C16 -161°	0.00
2	C2-C3-N5-N6 -36°; N7-C8-N9-C10 -162°; C2-C3-C12-Br13 -70°; C3-C12-O14-C15 -165°; C12-O14-C15-C16 -161°	0.70
3	C2-C3-N5-N6 -14°; N7-C8-N9-C10 -163°; C2-C3-C12-Br13 72°; C3-C12-O14-C15 177°; C12-O14-C15-C16 180°	0.70
4	C2-C3-N5-N6 -32°; N7-C8-N9-C10 -162°; C2-C3-C12-Br13 -171°; C3-C12-O14-C15 -172°; C12-O14-C15-C16 -159°	3.57
5	C2-C3-N5-N6 163°; N7-C8-N9-C10 19°; C2-C3-C12-Br13 69°; C3-C12-O14-C15 178°; C12-O14-C15-C16 -179°	4.49

C#C[C@H](C)[C@H](OC)[C@@H](C)[C@](C)(NN)c1coc(C=O)c1:

conformer	shape	energy above the lowest (kJ/mol)
1	C2-C3-C5-O6 -171°; C3-C5-O6-C7 81°; C3-C5-C8-C9 89°; C5-C8-C10-C11 -64°; C8-C10-N12-N13 -173°	0.00
2	C2-C3-C5-O6 66°; C3-C5-O6-C7 143°; C3-C5-C8-C9 115°; C5-C8-C10-C11 179°; C8-C10-N12-N13 176°	0.94
3	C2-C3-C5-O6 27°; C3-C5-O6-C7 69°; C3-C5-C8-C9 61°; C5-C8-C10-C11 -82°; C8-C10-N12-N13 -175°	3.57
4	C2-C3-C5-O6 62°; C3-C5-O6-C7 118°; C3-C5-C8-C9 170°; C5-C8-C10-C11 -170°; C8-C10-N12-N13 67°	4.77
5	C2-C3-C5-O6 22°; C3-C5-O6-C7 71°; C3-C5-C8-C9 -74°; C5-C8-C10-C11 166°; C8-C10-N12-N13 60°; hydrogen bond N13-H···O6 2.13 Å	9.03

C#C[C@H](C)[C@H](OC)[C@@H](C)[C@@](C)(NN)c1coc(C=O)c1:

conformer	shape	energy above the lowest (kJ/mol)
1	C2-C3-C5-O6 -39°; C3-C5-O6-C7 98°; C3-C5-C8-C9 82°; C5-C8-C10-C11 -63°; C8-C10-N12-N13 65°	0.00
2	C2-C3-C5-O6 -169°; C3-C5-O6-C7 77°; C3-C5-C8-C9 93°; C5-C8-C10-C11 168°; C8-C10-N12-N13 68°; hydrogen bond N13-H···O6 2.03 Å	6.79
3	C2-C3-C5-O6 -63°; C3-C5-O6-C7 101°; C3-C5-C8-C9 57°; C5-C8-C10-C11 165°; C8-C10-N12-N13 -80°; hydrogen bond N12-H···O6 2.10 Å	9.08
4	C2-C3-C5-O6 29°; C3-C5-O6-C7 66°; C3-C5-C8-C9 57°; C5-C8-C10-C11 -83°; C8-C10-N12-N13 176°	13.31
5	C2-C3-C5-O6 60°; C3-C5-O6-C7 133°; C3-C5-C8-C9 134°; C5-C8-C10-C11 -69°; C8-C10-N12-N13 -85°	13.74

C#C[C@H](C)[C@H]1c2nncnc2C[C@H]1[Si](C)(C)[C@@H](OC)S(C)(=O)=O:

conformer	shape	energy above the lowest (kJ/mol)
1	C2-C3-C5-C6 165°; C12-C13-Si14-C15 -169°; C13-Si14-C17-O18 -176°; Si14-C17-O18-C19 -119°; Si14-C17-S20-C21 -170°	0.00
2	C2-C3-C5-C6 -172°; C12-C13-Si14-C15 171°; C13-Si14-C17-O18 27°; Si14-C17-O18-C19 -143°; Si14-C17-S20-C21 -78°	2.40
3	C2-C3-C5-C6 77°; C12-C13-Si14-C15 59°; C13-Si14-C17-O18 66°; Si14-C17-O18-C19 -144°; Si14-C17-S20-C21 -62°	8.58
4	C2-C3-C5-C6 76°; C12-C13-Si14-C15 68°; C13-Si14-C17-O18 -54°; Si14-C17-O18-C19 -126°; Si14-C17-S20-C21 -171°	9.20
5	C2-C3-C5-C6 77°; C12-C13-Si14-C15 -177°; C13-Si14-C17-O18 81°; Si14-C17-O18-C19 -147°; Si14-C17-S20-C21 -59°	10.35